# Calculated proton affinities of O=C(O)CCCc1ccc([N+](=O)[O-])cc1 (gas phase, 298.15 K, ±3 kJ/mol)

ion formed	atom	proton affinity (kJ/mol)
O=[N+]([O-])c1ccc(CCCC(O)=[OH+])cc1	O	814.4